Calculated conformers (isolated molecules, atoms numbered as in the SMILES, hydrogens last, from a machine-learned potential, ±0.4 kJ/mol)

C=C/C=C(\COC)C(=O)CCO:

| conformer | shape | energy above the lowest (kJ/mol) |
| --- | --- | --- |
| 1 | C1-C2-C3-C4 -179°; C3-C4-C5-O6 -72°; C4-C5-O6-C7 -176°; C3-C4-C8-O9 -178°; C4-C8-C10-C11 176°; hydrogen bond O12-H···O9 2.14 Å | 0.0 |
| 2 | C1-C2-C3-C4 -179°; C3-C4-C5-O6 -66°; C4-C5-O6-C7 -67°; C3-C4-C8-O9 176°; C4-C8-C10-C11 179° | 12.4 |
| 3 | C1-C2-C3-C4 179°; C3-C4-C5-O6 114°; C4-C5-O6-C7 -71°; C3-C4-C8-O9 -14°; C4-C8-C10-C11 178° | 13.0 |
| 4 | C1-C2-C3-C4 -180°; C3-C4-C5-O6 -66°; C4-C5-O6-C7 -68°; C3-C4-C8-O9 174°; C4-C8-C10-C11 84° | 13.7 |

C=C/C=C(/COC)C(=O)CF:

| conformer | shape | energy above the lowest (kJ/mol) |
| --- | --- | --- |
| 1 | C1-C2-C3-C4 -179°; C3-C4-C5-O6 129°; C4-C5-O6-C7 -69°; C3-C4-C8-O9 -38°; C4-C8-C10-F11 -39° | 0.0 |
| 2 | C1-C2-C3-C4 179°; C3-C4-C5-O6 -137°; C4-C5-O6-C7 -175°; C3-C4-C8-O9 33°; C4-C8-C10-F11 28° | 1.8 |
| 3 | C1-C2-C3-C4 180°; C3-C4-C5-O6 -125°; C4-C5-O6-C7 68°; C3-C4-C8-O9 28°; C4-C8-C10-F11 178° | 3.8 |
| 4 | C1-C2-C3-C4 -179°; C3-C4-C5-O6 120°; C4-C5-O6-C7 171°; C3-C4-C8-O9 131°; C4-C8-C10-F11 -8° | 9.9 |
| 5 | C1-C2-C3-C4 -179°; C3-C4-C5-O6 -24°; C4-C5-O6-C7 -76°; C3-C4-C8-O9 -43°; C4-C8-C10-F11 -31° | 10.3 |

C=C/C=C(\COC)C(=O)CF:

| conformer | shape | energy above the lowest (kJ/mol) |
| --- | --- | --- |
| 1 | C1-C2-C3-C4 179°; C3-C4-C5-O6 63°; C4-C5-O6-C7 68°; C3-C4-C8-O9 166°; C4-C8-C10-F11 -45° | 0.0 |
| 2 | C1-C2-C3-C4 178°; C3-C4-C5-O6 137°; C4-C5-O6-C7 171°; C3-C4-C8-O9 -24°; C4-C8-C10-F11 -29° | 0.8 |
| 3 | C1-C2-C3-C4 179°; C3-C4-C5-O6 126°; C4-C5-O6-C7 -71°; C3-C4-C8-O9 -28°; C4-C8-C10-F11 -40° | 1.1 |
| 4 | C1-C2-C3-C4 179°; C3-C4-C5-O6 115°; C4-C5-O6-C7 -71°; C3-C4-C8-O9 -12°; C4-C8-C10-F11 179° | 3.4 |

C=C/C=C(/COC)C(=O)N(C)C:

| conformer | shape | energy above the lowest (kJ/mol) |
| --- | --- | --- |
| 1 | C1-C2-C3-C4 178°; C3-C4-C5-O6 120°; C4-C5-O6-C7 172°; C3-C4-C8-O9 109°; C4-C8-N10-C11 179° | 0.0 |
| 2 | C1-C2-C3-C4 178°; C3-C4-C5-O6 6°; C4-C5-O6-C7 -178°; C3-C4-C8-O9 117°; C4-C8-N10-C11 -10° | 3.9 |
| 3 | C1-C2-C3-C4 -177°; C3-C4-C5-O6 12°; C4-C5-O6-C7 81°; C3-C4-C8-O9 -115°; C4-C8-N10-C11 9° | 4.0 |
| 4 | C1-C2-C3-C4 -178°; C3-C4-C5-O6 -121°; C4-C5-O6-C7 -103°; C3-C4-C8-O9 -110°; C4-C8-N10-C11 10° | 5.1 |

C=C/C=C(\COC)C(=O)N(C)C:

| conformer | shape | energy above the lowest (kJ/mol) |
| --- | --- | --- |
| 1 | C1-C2-C3-C4 179°; C3-C4-C5-O6 116°; C4-C5-O6-C7 169°; C3-C4-C8-O9 122°; C4-C8-N10-C11 -23° | 0.0 |
| 2 | C1-C2-C3-C4 179°; C3-C4-C5-O6 97°; C4-C5-O6-C7 73°; C3-C4-C8-O9 129°; C4-C8-N10-C11 175° | 3.7 |
| 3 | C1-C2-C3-C4 -179°; C3-C4-C5-O6 -68°; C4-C5-O6-C7 -179°; C3-C4-C8-O9 -38°; C4-C8-N10-C11 177° | 3.8 |
| 4 | C1-C2-C3-C4 -178°; C3-C4-C5-O6 -73°; C4-C5-O6-C7 -71°; C3-C4-C8-O9 -133°; C4-C8-N10-C11 -174° | 4.1 |
| 5 | C1-C2-C3-C4 179°; C3-C4-C5-O6 133°; C4-C5-O6-C7 -66°; C3-C4-C8-O9 -64°; C4-C8-N10-C11 173° | 5.2 |

C=C/C=C(/COC)C(=O)OC(F)(F)F:

| conformer | shape | energy above the lowest (kJ/mol) |
| --- | --- | --- |
| 1 | C1-C2-C3-C4 179°; C3-C4-C5-O6 -1°; C4-C5-O6-C7 -180°; C3-C4-C8-O9 179°; C4-C8-O10-C11 179° | 0.0 |
| 2 | C1-C2-C3-C4 180°; C3-C4-C5-O6 -117°; C4-C5-O6-C7 -169°; C3-C4-C8-O9 22°; C4-C8-O10-C11 -177° | 0.0 |
| 3 | C1-C2-C3-C4 -179°; C3-C4-C5-O6 119°; C4-C5-O6-C7 -69°; C3-C4-C8-O9 -27°; C4-C8-O10-C11 176° | 0.5 |
| 4 | C1-C2-C3-C4 -179°; C3-C4-C5-O6 12°; C4-C5-O6-C7 83°; C3-C4-C8-O9 174°; C4-C8-O10-C11 180° | 3.4 |
| 5 | C1-C2-C3-C4 180°; C3-C4-C5-O6 -113°; C4-C5-O6-C7 -168°; C3-C4-C8-O9 -155°; C4-C8-O10-C11 -180° | 4.9 |